**Geometry, calculated (isolated molecules, Å, at the energy minimum)**

O/N=C\c1ncnc2cc(Br)nnc12, C7H4BrN5O

18
O/N=C\c1ncnc2cc(Br)nnc12
C -1.4516 0.6119 1.4888
C -0.8712 -1.0399 0.0659
N 0.9278 -1.9094 -1.8519
O 1.1163 3.5551 1.2393
C 0.2407 -0.2997 -0.3653
N -0.4064 1.4168 1.1489
N -1.7342 -0.5708 1.0141
Br -0.2706 -4.3122 -2.3432
H 2.2432 1.4231 -0.9085
H -1.8922 -2.9219 -0.2463
H 0.3757 2.9403 1.4470
H -2.1144 1.0163 2.2415
C -0.1317 -2.6603 -1.4689
C -1.0602 -2.2941 -0.5259
N 1.1110 -0.7413 -1.3041
C 1.5762 1.8140 -0.1568
C 0.4453 0.9865 0.2329
N 1.8961 2.9857 0.2925

Rotational constants (GHz): 1.639, 0.229, 0.201

O/N=C/c1ncnnc1B(O)O, C4H5BN4O3

17
O/N=C/c1ncnnc1B(O)O
H -3.0190 -0.5793 1.3171
C -0.9223 -0.2262 0.0700
N 2.5561 0.6177 -0.6492
H -0.8927 -0.5433 -3.6086
H 4.3262 1.1190 -0.4402
H -0.5088 0.1554 3.4101
H 1.5385 0.3653 1.1290
N -2.0440 -0.5392 -0.5978
N -2.0369 -0.6521 -1.9157
C 0.2742 -0.0140 -0.6446
B -1.1916 -0.1500 1.6309
C 1.5204 0.3377 0.0469
O -0.1931 0.1432 2.5034
N 0.2900 -0.1294 -1.9717
C -0.8723 -0.4423 -2.5326
O 3.6215 0.9237 0.1825
O -2.4462 -0.3861 2.0706

Rotational constants (GHz): 1.193, 0.779, 0.471

O/N=C\c1ncnnc1B(O)O, C4H5BN4O3

17
O/N=C\c1ncnnc1B(O)O
C 1.8203 0.1273 -0.6245
N -0.7015 -0.2948 2.6772
H 2.7075 0.7375 -0.5323
H -2.9559 -0.0109 -0.0099
B -1.3538 0.6149 -0.8473
H 1.0585 -0.4403 3.7073
O -2.6847 0.3708 -0.8521
N -1.2651 -0.0265 1.5026
N 1.7418 -0.5560 -1.6998
O 0.6116 -1.3725 -1.7204
H -1.3853 1.5240 -2.5481
H 0.6900 -1.8113 -2.5704
N 1.4665 -0.1263 1.7036
C -0.5081 0.1943 0.4224
C 0.6251 -0.2832 2.7300
O -0.7578 1.2826 -1.8633
C 0.8908 0.0704 0.5250

Rotational constants (GHz): 1.256, 0.967, 0.625